Calculated positions (bohr), relaxed molecules. Atoms in the order of the SMILES, hydrogens last

atom,x (bohr),y (bohr),z (bohr)
C1,-1.791,5.372,-0.257
C2,-1.890,2.512,-0.558
C3,-0.941,1.163,1.799
C4,-1.187,-1.684,1.631
C5,0.164,-2.891,-0.588
O6,2.687,-2.058,-0.585
C7,4.092,-3.199,-2.540
N8,-0.281,-3.081,3.931
O9,0.390,-1.743,5.644
H10,-2.432,6.333,-1.958
H11,-2.979,5.986,1.310
H12,0.133,5.992,0.138
H13,-3.828,1.925,-0.973
H14,-0.742,1.958,-2.180
H15,-1.992,1.822,3.448
H16,1.035,1.641,2.128
H17,-3.173,-2.259,1.507
H18,-0.772,-2.370,-2.359
H19,0.079,-4.952,-0.398
H20,4.156,-5.252,-2.307
H21,3.276,-2.766,-4.390
H22,5.998,-2.447,-2.445

SMILES: CCC[C@@H](COC)N=O


atom,x (bohr),y (bohr),z (bohr)
O1,2.853,4.372,-3.678
C2,1.418,4.279,-1.907
C3,-1.390,3.836,-2.211
C4,-2.291,1.366,-1.087
O5,-3.652,-0.085,-2.206
C6,-1.549,0.835,1.656
O7,-1.012,2.606,3.004
C8,-1.688,-1.854,2.578
C9,-0.271,-3.780,0.951
C10,2.465,-3.076,0.520
O11,2.461,-0.789,-0.904
H12,2.085,4.542,0.041
H13,-1.895,3.874,-4.198
H14,-2.361,5.347,-1.189
H15,-3.685,-2.371,2.624
H16,-0.981,-1.845,4.511
H17,-0.347,-5.612,1.892
H18,-1.198,-3.976,-0.874
H19,3.443,-2.801,2.321
H20,3.425,-4.570,-0.529
H21,4.160,-0.305,-1.314

SMILES: O=CCC(=O)C(=O)CCCO


atom,x (bohr),y (bohr),z (bohr)
C1,2.562,1.315,-4.688
C2,2.606,3.724,-3.973
C3,0.986,4.864,-1.939
N4,-0.950,3.200,-0.988
C5,-0.595,1.757,1.071
O6,1.289,1.828,2.411
C7,-2.805,0.005,1.722
N8,-4.358,-0.504,-0.499
C9,-1.733,-2.307,3.085
C10,0.296,-3.611,1.539
C11,2.476,-4.722,2.964
O12,0.154,-3.711,-0.753
H13,3.815,0.645,-6.155
H14,1.314,-0.050,-3.821
H15,3.914,5.026,-4.864
H16,2.170,5.399,-0.339
H17,0.092,6.583,-2.647
H18,-2.488,2.776,-2.028
H19,-3.968,1.059,3.064
H20,-6.090,-1.113,0.022
H21,-3.527,-1.889,-1.525
H22,-0.948,-1.754,4.904
H23,-3.244,-3.673,3.436
H24,3.639,-5.866,1.722
H25,1.808,-5.830,4.566
H26,3.580,-3.151,3.717

SMILES: C=CCNC(=O)[C@@H](N)CC(C)=O


atom,x (bohr),y (bohr),z (bohr)
C1,1.964,-4.151,2.286
C2,2.523,-1.697,2.240
C3,2.094,-0.016,0.004
C4,0.050,1.969,0.513
C5,-2.554,0.842,0.977
S6,-3.828,-0.237,-2.019
C7,-2.104,1.966,-4.030
S8,-0.343,4.151,-2.092
H9,2.293,-5.288,3.951
H10,1.167,-5.080,0.647
H11,3.311,-0.815,3.914
H12,3.834,0.974,-0.489
H13,1.538,-1.156,-1.623
H14,0.588,3.135,2.131
H15,-2.443,-0.803,2.211
H16,-3.807,2.244,1.801
H17,-0.857,0.898,-5.264
H18,-3.423,3.062,-5.162

SMILES: C=CC[C@@H]1CSCS1


atom,x (bohr),y (bohr),z (bohr)
C1,5.368,0.375,-1.507
C2,4.122,-1.092,0.112
C3,1.375,-1.750,-0.095
C4,1.017,-4.562,-0.275
C5,-0.243,-5.918,1.429
O6,0.357,-0.543,-2.268
C7,-2.299,-0.334,-2.191
C8,-3.207,1.847,-0.624
C9,-1.711,3.579,0.422
C10,-2.709,5.736,1.920
F11,-1.810,5.607,4.394
H12,4.422,1.205,-3.113
H13,7.355,0.762,-1.242
H14,5.085,-1.930,1.714
H15,0.402,-1.068,1.604
H16,1.858,-5.452,-1.917
H17,-0.450,-7.941,1.245
H18,-1.087,-5.031,3.067
H19,-2.922,-0.091,-4.142
H20,-3.150,-2.091,-1.498
H21,-5.239,1.976,-0.373
H22,0.319,3.461,0.181
H23,-4.766,5.706,2.000
H24,-2.081,7.543,1.159

SMILES: C=CC(C=C)OC/C=C/CF


atom,x (bohr),y (bohr),z (bohr)
F1,7.217,6.685,0.559
C2,5.893,4.666,-0.219
C3,5.354,2.771,1.509
C4,3.984,0.691,0.703
C5,3.156,0.500,-1.798
C6,1.659,-1.667,-2.686
C7,0.917,-3.566,-1.269
C8,0.181,-5.415,0.199
O9,-2.025,-5.462,1.577
C10,-3.418,-3.244,1.491
C11,-5.551,-3.144,-0.027
C12,-6.990,-0.944,-0.066
C13,-6.284,1.127,1.388
C14,-4.136,0.996,2.900
C15,-2.692,-1.195,2.960
C16,3.743,2.442,-3.482
C17,5.118,4.543,-2.707
H18,6.006,2.949,3.436
H19,3.545,-0.812,2.016
H20,1.112,-1.632,-4.664
H21,1.246,-7.136,0.456
H22,-6.057,-4.774,-1.147
H23,-8.660,-0.851,-1.238
H24,-7.403,2.834,1.348
H25,-3.584,2.601,4.039
H26,-1.023,-1.339,4.127
H27,3.111,2.312,-5.422
H28,5.581,6.057,-3.992

SMILES: Fc1ccc(C=C=COc2ccccc2)cc1